# Effects of one substituent, calculated (gas phase, 298.15 K, from a machine-learned potential, ±0.5 kcal/mol)

## Bond dissociation enthalpy

substituent      molecule                product                      bond dissociation enthalpy (kcal/mol)
silyl            C=CCOC(=O)C[SiH3]       C=CC[O] + O=[C]C[SiH3]       99.6
tert-butyl       C=CCOC(=O)CC(C)(C)C     C=CC[O] + CC(C)(C)C[C]=O     99.6
isopropenyl      C=CCOC(=O)CC(=C)C       C=CC[O] + C=C(C)C[C]=O       99.6
H                C=CCOC(C)=O             C=CC[O] + C[C]=O             99.9
cyclopropyl      C=CCOC(=O)CC1CC1        C=CC[O] + O=[C]CC1CC1        100.0
cyclobutyl       C=CCOC(=O)CC1CCC1       C=CC[O] + O=[C]CC1CCC1       100.0
trimethylsilyl   C=CCOC(=O)C[Si](C)(C)C  C=CC[O] + C[Si](C)(C)C[C]=O  100.0
ethyl            C=CCOC(=O)CCC           C=CC[O] + CCC[C]=O           100.0
methoxycarbonyl  C=CCOC(=O)CC(=O)OC      C=CC[O] + COC(=O)C[C]=O      100.2
acetoxy          C=CCOC(=O)COC(C)=O      C=CC[O] + CC(=O)OC[C]=O      100.5
formyl           C=CCOC(=O)CC=O          C=CC[O] + O=[C]CC=O          100.5
2-thienyl        C=CCOC(=O)Cc1cccs1      C=CC[O] + O=[C]Cc1cccs1      100.5
4-aminophenyl    C=CCOC(=O)Cc1ccc(N)cc1  C=CC[O] + Nc1ccc(C[C]=O)cc1  100.6
4-methylphenyl   C=CCOC(=O)Cc1ccc(C)cc1  C=CC[O] + Cc1ccc(C[C]=O)cc1  100.8
cyano            C=CCOC(=O)CC#N          C=CC[O] + N#CC[C]=O          101.0
cyanomethyl      C=CCOC(=O)CCC#N         C=CC[O] + N#CCC[C]=O         101.2
carboxymethyl    C=CCOC(=O)CCC(=O)O      C=CC[O] + O=[C]CCC(=O)O      101.2
hydroxymethyl    C=CCOC(=O)CCO           C=CC[O] + O=[C]CCO           101.3
carbamoyl        C=CCOC(=O)CC(N)=O       C=CC[O] + NC(=O)C[C]=O       101.4
difluoromethyl   C=CCOC(=O)CC(F)F        C=CC[O] + O=[C]CC(F)F        101.5

substituent      molecule                product                            bond dissociation enthalpy (kcal/mol)
H                CCCc1cccs1              [CH2]C + [CH2]c1cccs1              74.5
methyl           CCCCc1cccs1             [CH2]CC + [CH2]c1cccs1             74.9
formyl           O=CCCCc1cccs1           [CH2]CC=O + [CH2]c1cccs1           75.6
hydroxy          OCCCc1cccs1             [CH2]CO + [CH2]c1cccs1             75.7
4-chlorophenyl   Clc1ccc(CCCc2cccs2)cc1  [CH2]Cc1ccc(Cl)cc1 + [CH2]c1cccs1  76.5
4-methoxyphenyl  COc1ccc(CCCc2cccs2)cc1  [CH2]Cc1ccc(OC)cc1 + [CH2]c1cccs1  76.6

## Deprotonation enthalpy

substituent                molecule                    product                        deprotonation enthalpy (kcal/mol)
carboxymethyl              O=C(O)CCCC(=O)O             O=C([O-])CCCC(=O)O             324.4
carbamoyl                  NC(=O)CCC(=O)O              NC(=O)CCC(=O)[O-]              331.8
nitro                      O=C(O)CC[N+](=O)[O-]        O=C([O-])CC[N+](=O)[O-]        332.7
acetamido                  CC(=O)NCCC(=O)O             CC(=O)NCCC(=O)[O-]             333.7
hydroxymethyl              O=C(O)CCCO                  O=C([O-])CCCO                  335.2
2-hydroxyethyl             O=C(O)CCCCO                 O=C([O-])CCCCO                 335.4
hydroxy                    O=C(O)CCO                   O=C([O-])CCO                   336.4
4-(trifluoromethyl)phenyl  O=C(O)CCc1ccc(C(F)(F)F)cc1  O=C([O-])CCc1ccc(C(F)(F)F)cc1  337.3
phenoxy                    O=C(O)CCOc1ccccc1           O=C([O-])CCOc1ccccc1           338.5
2-oxopropyl                CC(=O)CCCC(=O)O             CC(=O)CCCC(=O)[O-]             339.7
methylthio                 CSCCC(=O)O                  CSCCC(=O)[O-]                  340.3
ethynyl                    C#CCCC(=O)O                 C#CCCC(=O)[O-]                 341.4
2-furyl                    O=C(O)CCc1ccco1             O=C([O-])CCc1ccco1             342.1
phenyl                     O=C(O)CCc1ccccc1            O=C([O-])CCc1ccccc1            342.2
amino                      NCCC(=O)O                   NCCC(=O)[O-]                   342.5
4-methoxyphenyl            COc1ccc(CCC(=O)O)cc1        COc1ccc(CCC(=O)[O-])cc1        342.6
isopropenyl                C=C(C)CCC(=O)O              C=C(C)CCC(=O)[O-]              343.3
4-aminophenyl              Nc1ccc(CCC(=O)O)cc1         Nc1ccc(CCC(=O)[O-])cc1         343.5
vinyl                      C=CCCC(=O)O                 C=CCCC(=O)[O-]                 343.7
cyclopropyl                O=C(O)CCC1CC1               O=C([O-])CCC1CC1               345.3